## Reaction enthalpies from bond strengths (computed, gas phase, 298.15 K, bond dissociation enthalpies in kJ/mol, ±2 kJ/mol)

CS(=O)(=O)c1ccc(C(F)(F)F)o1 + ammonia, N → NF + CS(=O)(=O)c1ccc(C(F)F)o1; broken F-C in CS(=O)(=O)c1ccc(C(F)(F)F)o1 490.0, N-H in ammonia, N 448.6; formed F-N in NF 291.8, C-H in CS(=O)(=O)c1ccc(C(F)F)o1 392.5; ΔH 938.6 - 684.3 = 254.3 kJ/mol